Proton affinities, calculated (isolated molecules, 298.15 K, machine-learned potential, ±0.4 kcal/mol):

N#CC1COCSC1

{"ion_formed": "[NH+]#CC1COCSC1", "atom": "N", "proton_affinity_kcal_per_mol": 193.3}
{"ion_formed": "N#CC1COC[SH+]C1", "atom": "S", "proton_affinity_kcal_per_mol": 192.9}
{"ion_formed": "N#CC1C[OH+]CSC1", "atom": "O", "proton_affinity_kcal_per_mol": 184.9}

NC=CC=CCN

{"ion_formed": "NC=CC=CC[NH3+]", "atom": "N", "proton_affinity_kcal_per_mol": 227.7}
{"ion_formed": "NCC=CC=C[NH3+]", "atom": "N", "proton_affinity_kcal_per_mol": 211.9}

Fc1c[nH]c(F)n1

{"ion_formed": "Fc1c[nH]c(F)[nH+]1", "atom": "N", "proton_affinity_kcal_per_mol": 205.1}

CS(=O)(=O)C=CC#N

{"ion_formed": "CS(=O)(=O)C=CC#[NH+]", "atom": "N", "proton_affinity_kcal_per_mol": 186.2}
{"ion_formed": "CS(=O)(=[OH+])C=CC#N", "atom": "O", "proton_affinity_kcal_per_mol": 183.0}